Reaction enthalpies from bond strengths, computed (gas phase, 298.15 K, bond dissociation enthalpies in kJ/mol, ±2 kJ/mol)

C#CCC(=N)OCCO + [H][H] (hydrogen) → C#CCC(=N)O + CCO (ethanol): ΔH -67.4 kJ/mol
  broken: O-C in C#CCC(=N)OCCO 355.1, H-H in [H][H] (hydrogen) 435.4
  formed: O-H in C#CCC(=N)O 431.6, C-H in CCO (ethanol) 426.3

C=CCOC(=N)CBr + [H][H] (hydrogen) → C=C (ethylene) + COC(=N)CBr: ΔH -26.4 kJ/mol
  broken: C-C in C=CCOC(=N)CBr 416.8, H-H in [H][H] (hydrogen) 435.4
  formed: C-H in C=C (ethylene) 462.1, C-H in COC(=N)CBr 416.5